Bonds broken and formed (calculated, isolated molecules, 298.15 K, bond dissociation enthalpies in kJ/mol, ±2 kJ/mol)

C#Cc1cccc(S(N)(=O)=O)c1 + F -> C#CF + NS(=O)(=O)c1ccccc1
Broken: C-C in C#Cc1cccc(S(N)(=O)=O)c1 584, F-H in F 570
Formed: C-F in C#CF 542, C-H in NS(=O)(=O)c1ccccc1 474
ΔH = 1154 - 1016 = 138 kJ/mol